Reaction energies (calculated, gas phase, 298.15 K, ±0.03 eV)

reaction	type	ΔH (eV)	Gibbs energy of reaction (eV)
COC1CCCCCC1 + ClCl (chlorine) ⇌ COC1CCCCCC1Cl + Cl (hydrogen chloride)	chlorination of a saturated carbon	-1.360	-1.328
CN(CB(O)O)[N+](=O)[O-] + ClCl (chlorine) ⇌ CN(C(Cl)B(O)O)[N+](=O)[O-] + Cl (hydrogen chloride)	chlorination of a saturated carbon	-1.260	-1.210